Proton affinities, calculated (isolated molecules, 298.15 K, ±0.02 eV)

CC(=O)NC1CCN(CO)C(=O)C1

ion formed: atom | proton affinity (eV)
CC(=O)NC1CCN(CO)C(=[OH+])C1: O | 9.578
CC(=[OH+])NC1CCN(CO)C(=O)C1: O | 9.399

CC(=O)NC1CCN(N(C)C)C(=O)C1

CC(=O)NC1CCN([NH+](C)C)C(=O)C1: N | 9.826
CC(=[OH+])NC1CCN(N(C)C)C(=O)C1: O | 9.232

CC(=O)NC1CCN(N)C(=O)C1

CC(=O)NC1CCN(N)C(=[OH+])C1: O | 9.908
CC(=O)NC1CCN([NH3+])C(=O)C1: N | 9.633
CC(=[OH+])NC1CCN(N)C(=O)C1: O | 9.184

CC(=O)NC1CCN(O)C(=O)C1

CC(=O)NC1CCN(O)C(=[OH+])C1: O | 9.552
CC(=[OH+])NC1CCN(O)C(=O)C1: O | 9.182

CC(=O)NC1CCN(OC(C)=O)C(=O)C1

CC(=O)ON1CCC(NC(C)=[OH+])CC1=O: O | 9.504
CC(=O)NC1CCN(OC(C)=O)C(=[OH+])C1: O | 9.364

CC(=O)NC1CCN([N+](=O)[O-])C(=O)C1

CC(=O)NC1CCN([N+](=O)[O-])C(=[OH+])C1: O | 9.350
CC(=[OH+])NC1CCN([N+](=O)[O-])C(=O)C1: O | 8.945